Reaction enthalpies from bond strengths (computed, isolated molecules, 298.15 K, bond dissociation enthalpies in kcal/mol, ±0.5 kcal/mol):

CCC=O (propanal) + CCl (chloromethane) → CCCC=O + Cl (hydrogen chloride): ΔH -7.1 kcal/mol
  broken: C-H in CCC=O (propanal) 101.7, C-Cl in CCl (chloromethane) 83.6
  formed: C-C in CCCC=O 89.4, H-Cl in Cl (hydrogen chloride) 103.0

CC(=O)N=C[Si](C)(C)C + Br (hydrogen bromide) → CC(=O)Br + C[Si](C)(C)C=N: ΔH 5.4 kcal/mol
  broken: C-N in CC(=O)N=C[Si](C)(C)C 68.7, Br-H in Br (hydrogen bromide) 87.2
  formed: C-Br in CC(=O)Br 69.3, N-H in C[Si](C)(C)C=N 81.2

C=CCC(=O)CC=C + C (methane) → C=CCC(=O)CC + C=C (ethylene): ΔH 3.8 kcal/mol
  broken: C-C in C=CCC(=O)CC=C 94.1, C-H in C (methane) 104.7
  formed: C-C in C=CCC(=O)CC 84.5, C-H in C=C (ethylene) 110.5